**Calculated heats of reaction (gas phase, 298.15 K, from a machine-learned potential, ±3 kJ/mol)**

{"reaction": "CC(C)(CCl)CNC(=O)C(N)C#N + Cl ⇌ CC(C)(C)CNC(=O)C(N)C#N + ClCl", "heat_of_reaction_kj_per_mol": 118, "gibbs_energy_of_reaction_kj_per_mol": 115}
{"reaction": "CC(=O)NCC(C)(C)C + N#CCN ⇌ CC(C)(C)CNC(=O)C(N)C#N + C", "heat_of_reaction_kj_per_mol": -13, "gibbs_energy_of_reaction_kj_per_mol": 1}
{"reaction": "CC(C)(C)CNC(=O)C(N)C(N)=O ⇌ CC(C)(C)CNC(=O)C(N)C#N + O", "heat_of_reaction_kj_per_mol": 117, "gibbs_energy_of_reaction_kj_per_mol": 66}
{"reaction": "CC(C)(C)CN + N#CC(N)C(=O)O ⇌ CC(C)(C)CNC(=O)C(N)C#N + O", "heat_of_reaction_kj_per_mol": -47, "gibbs_energy_of_reaction_kj_per_mol": -38}
{"reaction": "C#N + CC(N)C(=O)NCC(C)(C)C ⇌ CC(C)(C)CNC(=O)C(N)C#N + C", "heat_of_reaction_kj_per_mol": -14, "gibbs_energy_of_reaction_kj_per_mol": -13}
{"reaction": "CC(C)(C)CNC(=O)C(N)(Cl)C#N + Cl ⇌ CC(C)(C)CNC(=O)C(N)C#N + ClCl", "heat_of_reaction_kj_per_mol": 123, "gibbs_energy_of_reaction_kj_per_mol": 118}